Enthalpies of isomers (calculated, isolated molecules, 298.15 K)

C15H21N3OS (±1.3 kJ/mol):

isomer	relative enthalpy (kJ/mol)
C(=C/[C@H]1[C@H]2CNCC[C@@H]2C[C@H]2CCO[C@H]21)/c1ncns1	29
C(=C/[C@H]1[C@H]2CNCC[C@@H]2C[C@@H]2CCO[C@@H]21)/c1ncns1	7
C(=C/[C@H]1[C@@H]2CNCC[C@H]2C[C@H]2CCO[C@H]21)/c1ncns1	0
C(=C/[C@H]1[C@H]2CNCC[C@H]2C[C@H]2CCO[C@H]21)/c1ncns1	13

C12H8N2 (±3 kJ/mol):

isomer	relative enthalpy (kJ/mol)
c1ccc2c(c1)ncc1cnccc12	9
C#Cc1ccnc(-c2ccccc2)n1	207
c1ccc2c(c1)ccc1nnccc12	92
c1ccc2cc3nccnc3cc2c1	36
c1cnc2c(c1)cnc1ccccc12	0
C#Cc1cnc(-c2ccccc2)nc1	203

C9H13N3O (±2 kJ/mol):

isomer	relative enthalpy (kJ/mol)
CC(C)(C)c1cnc(C(N)=O)cn1	0
CCc1ccnc(OC[C@H]2CN2)n1	184
NCc1cccc(NCC(N)=O)c1	23
CN(CN)C(=O)Cc1ccncc1	65
O=CC1(Cn2cncn2)CCCC1	119

C9H12O (±0.8 kJ/mol):

isomer	relative enthalpy (kJ/mol)
C#CC/C=C(/O)CC1CC1	9
C#CC/C=C(\O)CC1CC1	0

C18H13NO3 (±4 kJ/mol):

isomer	relative enthalpy (kJ/mol)
O=C(O)c1cc(C(=O)Nc2ccccc2)c2ccccc2c1	0
O=C(Oc1ccncc1)c1cccc(Oc2ccccc2)c1	170

C10H11N5O (±1.1 kJ/mol):

isomer	relative enthalpy (kJ/mol)
Cc1ccc2c(CN/C=N/O)nnnc2c1	0
Cc1ccc2c(CN/C=N\O)nnnc2c1	2